Calculated deprotonation enthalpy by substituent (gas phase, 298.15 K, ±2 kJ/mol)

substituent	molecule	product	deprotonation enthalpy (kJ/mol)
cyano	N#CNC(=O)NB(O)O	N#CNC(=O)[N-]B(O)O	1411
trifluoromethyl	O=C(NB(O)O)NC(F)(F)F	O=C([N-]B(O)O)NC(F)(F)F	1428
fluoro	O=C(NF)NB(O)O	O=C([N-]B(O)O)NF	1443
aminomethyl	NCNC(=O)NB(O)O	NCNC(=O)[N-]B(O)O	1468
methoxy	CONC(=O)NB(O)O	CONC(=O)[N-]B(O)O	1468
H	NC(=O)NB(O)O	NC(=O)[N-]B(O)O	1479
isopropyl	CC(C)NC(=O)NB(O)O	CC(C)NC(=O)[N-]B(O)O	1480